**Interaction energies, computed (isolated molecules, molecules kept rigid in the shapes that they have in contact, zero with the same shapes far apart, ±0.4 kJ/mol)**

**OCCS and acetone, CC(C)=O, H···O**

distance (Å)  interaction energy (kJ/mol)
1.50          -8
1.70          -24
1.90          -28
2.10          -26
2.30          -22
2.60          -16
2.90          -11
3.40          -6
3.90          -3
4.90          -1
5.90          0
7.90          0

**CO[C@@H](O)CN and trimethylamine, CN(C)C, H···N**

distance (Å)  interaction energy (kJ/mol)
1.41          -14
1.61          -41
1.81          -47
2.01          -44
2.21          -38
2.51          -28
2.81          -20
3.31          -11
3.81          -6
4.81          -2
5.81          -1
7.81          0